Conformers, calculated (gas phase, atoms numbered as in the SMILES, hydrogens last, ±0.004 eV):

CS[C@@H]1CCC[C@@H](C(N)=O)[C@H]([N+](=O)[O-])O1

conformer	shape	energy above the lowest (eV)
1	C1-S2-C3-C4 -149°; C6-C7-C8-N9 -98°; C7-C8-N9-H27 -174°; C7-C11-N12-O13 24°	0.000
2	C1-S2-C3-C4 -173°; C6-C7-C8-N9 -98°; C7-C8-N9-H27 -174°; C7-C11-N12-O13 16°	0.043
3	C1-S2-C3-C4 -172°; C6-C7-C8-N9 -103°; C7-C8-N9-H27 -173°; C7-C11-N12-O13 175°	0.100
4	C1-S2-C3-C4 -162°; C6-C7-C8-N9 -100°; C7-C8-N9-H27 -29°; C7-C11-N12-O13 11°	0.103
5	C1-S2-C3-C4 -179°; C6-C7-C8-N9 -102°; C7-C8-N9-H27 -25°; C7-C11-N12-O13 168°	0.104

CS[C@@H]1CCC[C@H](C(N)=O)[C@@H]([N+](=O)[O-])O1

conformer	shape	energy above the lowest (eV)
1	C1-S2-C3-C4 -174°; C6-C7-C8-N9 101°; C7-C8-N9-H27 173°; C7-C11-N12-O13 -169°	0.000
2	C1-S2-C3-C4 -179°; C6-C7-C8-N9 150°; C7-C8-N9-H27 174°; C7-C11-N12-O13 42°	0.044
3	C1-S2-C3-C4 -179°; C6-C7-C8-N9 108°; C7-C8-N9-H27 174°; C7-C11-N12-O13 14°	0.067
4	C1-S2-C3-C4 -175°; C6-C7-C8-N9 -176°; C7-C8-N9-H27 -13°; C7-C11-N12-O13 129°; hydrogen bond N9-H···O14 2.06 Å	0.071
5	C1-S2-C3-C4 57°; C6-C7-C8-N9 149°; C7-C8-N9-H27 5°; C7-C11-N12-O13 -136°	0.126